Relaxed molecules, computed positions (Å). Atoms in the order of the SMILES, hydrogens last

**CCC1=C[C@H]1OC(F)(F)F**

Positions:
C1 1.473 1.300 -1.841
C2 0.191 0.788 -1.201
C3 0.431 -0.349 -0.292
C4 1.237 -1.186 0.297
C5 -0.182 -1.322 0.632
O6 -0.570 -0.881 1.957
C7 -1.802 -0.380 2.035
F8 -1.971 0.710 1.267
F9 -2.746 -1.252 1.653
F10 -2.046 -0.034 3.289
H11 2.175 1.635 -1.079
H12 1.956 0.516 -2.422
H13 1.267 2.136 -2.505
H14 -0.303 1.575 -0.630
H15 -0.528 0.473 -1.962
H16 2.222 -1.573 0.477
H17 -0.801 -2.154 0.323

Bonds of each atom but hydrogen, with their lengths:
C1: C2 1.522, H11 1.089, H12 1.089, H13 1.087
C2: C1 1.522, C3 1.475, H14 1.091, H15 1.093
C3: C2 1.475, C4 1.303, C5 1.475
C4: C3 1.303, C5 1.464, H16 1.073
C5: C3 1.475, C4 1.464, O6 1.449, H17 1.082
O6: C5 1.449, C7 1.332
C7: O6 1.332, F8 1.344, F9 1.341, F10 1.324
F8: C7 1.344
F9: C7 1.341
F10: C7 1.324

**CN(C)[C@H]1CCC=C1Br**

Positions:
C1 -0.106 1.752 -0.110
N2 1.012 0.828 -0.146
C3 1.912 1.060 0.966
C4 0.616 -0.572 -0.235
C5 -0.400 -1.092 0.817
C6 -1.764 -1.192 0.104
C7 -1.397 -1.183 -1.355
C8 -0.118 -0.854 -1.520
Br9 0.745 -0.644 -3.172
H10 -0.755 1.583 -0.967
H11 -0.707 1.668 0.809
H12 0.275 2.770 -0.166
H13 1.438 0.903 1.948
H14 2.770 0.394 0.888
H15 2.270 2.087 0.928
H16 1.543 -1.146 -0.195
H17 -0.432 -0.453 1.699
H18 -0.090 -2.083 1.143
H19 -2.305 -2.095 0.386
H20 -2.414 -0.344 0.335
H21 -2.091 -1.386 -2.157

Bonds of each atom but hydrogen, with their lengths:
C1: N2 1.451, H10 1.088, H11 1.101, H12 1.088
N2: C1 1.451, C3 1.449, C4 1.458
C3: N2 1.449, H13 1.102, H14 1.089, H15 1.088
C4: N2 1.458, C5 1.552, C8 1.506, H16 1.091
C5: C4 1.552, C6 1.542, H17 1.090, H18 1.088
C6: C5 1.542, C7 1.504, H19 1.090, H20 1.093
C7: C6 1.504, C8 1.331, H21 1.080
C8: C4 1.506, C7 1.331, Br9 1.876
Br9: C8 1.876

**COC(CCN)(OC)c1ccc(Cl)cc1**

Positions:
C1 0.645 0.165 -2.886
O2 0.410 0.681 -1.585
C3 -0.277 -0.190 -0.718
C4 0.434 -1.531 -0.558
C5 1.865 -1.406 -0.071
N6 2.486 -2.731 -0.056
O7 -1.550 -0.521 -1.229
C8 -2.393 0.593 -1.483
C9 -0.394 0.534 0.613
C10 -1.226 -0.004 1.594
C11 -1.347 0.600 2.838
C12 -0.624 1.758 3.097
Cl13 -0.763 2.519 4.647
C14 0.204 2.315 2.134
C15 0.315 1.697 0.892
H16 -0.263 -0.259 -3.315
H17 1.427 -0.597 -2.880
H18 0.975 1.006 -3.488
H19 0.412 -2.060 -1.511
H20 -0.148 -2.129 0.146
H21 1.876 -0.906 0.904
H22 2.432 -0.775 -0.757
H23 2.006 -3.327 0.606
H24 3.443 -2.664 0.263
H25 -1.941 1.274 -2.205
H26 -2.613 1.144 -0.567
H27 -3.313 0.187 -1.890
H28 -1.796 -0.898 1.377
H29 -1.992 0.187 3.598
H30 0.753 3.218 2.355
H31 0.955 2.122 0.134

Bonds of each atom but hydrogen, with their lengths:
C1: O2 1.419, H16 1.090, H17 1.092, H18 1.086
O2: C1 1.419, C3 1.408
C3: O2 1.408, C4 1.526, O7 1.411, C9 1.520
C4: C3 1.526, C5 1.517, H19 1.090, H20 1.092
C5: C4 1.517, N6 1.463, H21 1.096, H22 1.091
N6: C5 1.463, H23 1.012, H24 1.011
O7: C3 1.411, C8 1.420
C8: O7 1.420, H25 1.091, H26 1.091, H27 1.085
C9: C3 1.520, C10 1.394, C15 1.390
C10: C9 1.394, C11 1.388, H28 1.082
C11: C10 1.388, C12 1.390, H29 1.079
C12: C11 1.390, Cl13 1.732, C14 1.387
Cl13: C12 1.732
C14: C12 1.387, C15 1.392, H30 1.080
C15: C9 1.390, C14 1.392, H31 1.079

**CO/C=C(/C(F)F)C1CC1**

Positions:
C1 2.194 -0.846 -1.776
O2 0.960 -0.533 -1.150
C3 1.083 -0.114 0.132
C4 0.043 0.266 0.881
C5 0.369 0.694 2.265
F6 -0.301 -0.067 3.181
F7 -0.043 1.977 2.487
C8 -1.385 0.319 0.494
C9 -1.824 0.738 -0.888
C10 -2.003 -0.684 -0.449
H11 1.956 -1.190 -2.777
H12 2.713 -1.638 -1.234
H13 2.833 0.035 -1.836
H14 2.092 -0.103 0.531
H15 1.431 0.638 2.496
H16 -2.026 0.647 1.299
H17 -1.048 0.937 -1.610
H18 -2.696 1.370 -0.951
H19 -2.998 -1.025 -0.212
H20 -1.347 -1.420 -0.884

Bonds of each atom but hydrogen, with their lengths:
C1: O2 1.419, H11 1.085, H12 1.091, H13 1.090
O2: C1 1.419, C3 1.354
C3: O2 1.354, C4 1.337, H14 1.085
C4: C3 1.337, C5 1.485, C8 1.480
C5: C4 1.485, F6 1.366, F7 1.366, H15 1.088
F6: C5 1.366
F7: C5 1.366
C8: C4 1.480, C9 1.509, C10 1.509, H16 1.080
C9: C8 1.509, C10 1.499, H17 1.078, H18 1.079
C10: C8 1.509, C9 1.499, H19 1.078, H20 1.078

**C#CCCC(=O)O/N=C\C**

Positions:
C1 -3.878 1.888 -1.450
C2 -3.313 1.160 -0.672
C3 -2.592 0.287 0.251
C4 -1.101 0.265 -0.068
C5 -0.373 -0.645 0.881
O6 -0.888 -1.269 1.765
O7 0.981 -0.781 0.733
N8 1.512 -0.011 -0.330
C9 2.775 -0.178 -0.415
C10 3.665 -1.029 0.422
H11 -4.384 2.525 -2.131
H12 -2.999 -0.722 0.198
H13 -2.747 0.626 1.275
H14 -0.922 -0.068 -1.089
H15 -0.669 1.263 -0.008
H16 3.210 0.402 -1.222
H17 3.114 -1.554 1.192
H18 4.177 -1.750 -0.215
H19 4.432 -0.407 0.882

Bonds of each atom but hydrogen, with their lengths:
C1: C2 1.206, H11 1.061
C2: C1 1.206, C3 1.461
C3: C2 1.461, C4 1.525, H12 1.089, H13 1.090
C4: C3 1.525, C5 1.503, H14 1.089, H15 1.089
C5: C4 1.503, O6 1.198, O7 1.369
O6: C5 1.198
O7: C5 1.369, N8 1.416
N8: O7 1.416, C9 1.277
C9: N8 1.277, C10 1.489, H16 1.085
C10: C9 1.489, H17 1.083, H18 1.090, H19 1.089

**C[S@](=O)[C@H]1CC[C@@H]1c1ccccc1**

Positions:
C1 -0.680 -0.760 -3.696
S2 -0.112 0.492 -2.540
O3 1.258 0.875 -2.966
C4 0.092 -0.625 -1.140
C5 1.182 -1.710 -1.236
C6 1.570 -1.367 0.218
C7 0.853 -0.003 0.059
C8 0.064 0.591 1.183
C9 0.180 1.948 1.485
C10 -0.566 2.517 2.512
C11 -1.442 1.733 3.254
C12 -1.568 0.378 2.960
C13 -0.821 -0.185 1.934
H14 -0.805 -0.271 -4.659
H15 0.075 -1.540 -3.767
H16 -1.633 -1.161 -3.354
H17 -0.891 -1.003 -0.856
H18 0.862 -2.725 -1.457
H19 1.954 -1.396 -1.939
H20 1.050 -2.004 0.932
H21 2.628 -1.337 0.467
H22 1.561 0.728 -0.336
H23 0.859 2.561 0.907
H24 -0.464 3.570 2.732
H25 -2.023 2.172 4.053
H26 -2.247 -0.238 3.532
H27 -0.930 -1.241 1.717

Bonds of each atom but hydrogen, with their lengths:
C1: S2 1.796, H14 1.087, H15 1.088, H16 1.089
S2: C1 1.796, O3 1.485, C4 1.803
O3: S2 1.485
C4: S2 1.803, C5 1.541, C7 1.550, H17 1.091
C5: C4 1.541, C6 1.543, H18 1.087, H19 1.090
C6: C5 1.543, C7 1.549, H20 1.089, H21 1.087
C7: C4 1.550, C6 1.549, C8 1.496, H22 1.092
C8: C7 1.496, C9 1.395, C13 1.396
C9: C8 1.395, C10 1.391, H23 1.082
C10: C9 1.391, C11 1.390, H24 1.081
C11: C10 1.390, C12 1.392, H25 1.081
C12: C11 1.392, C13 1.388, H26 1.081
C13: C8 1.396, C12 1.388, H27 1.084